Electron affinities of radicals (calculated, gas phase, 298.15 K, machine-learned potential, ±0.6 kcal/mol)

| radical | anion | electron affinity (kcal/mol) |
| --- | --- | --- |
| Cc1cccc(O[CH]C#N)c1 | Cc1cccc(O[CH-]C#N)c1 | 38.0 |
| [CH2]C(=O)NCOc1cccc(SC)c1 | [CH2-]C(=O)NCOc1cccc(SC)c1 | 50.4 |
| CSc1cccc(OC[N]C(C)=O)c1 | CSc1cccc(OC[N-]C(C)=O)c1 | 77.2 |